**Reaction energies (calculated, isolated molecules, 298.15 K, from a machine-learned potential, ±0.5 kcal/mol)**

reaction: type | ΔH (kcal/mol) | Gibbs energy of reaction (kcal/mol)
CSC(=O)C(N)=O + methane, C ⇌ CSC(C)=O + formamide, NC=O: exchange of groups with methane | 5.1 | 1.9
CC(C)C=O + hydrogen peroxide, OO ⇌ CC(C)C(=O)O + water, O: oxidation of the C(=O)-H group with hydrogen peroxide | -88.4 | -86.9
O=NOC=CCS + hydrogen bromide, Br ⇌ O=NOC(Br)CCS: addition of hydrogen bromide to the C=C bond | -16.7 | -5.6
COc1cc(C)co1 + chlorine, ClCl ⇌ Cc1coc(OCCl)c1 + hydrogen chloride, Cl: chlorination of a saturated carbon | -29.1 | -28.6
C=COC(C=C)OC + water, O ⇌ C=COC(CCO)OC: addition of water to the C=C bond | -11.0 | 1.2